One bond to hydrogen stretched or pressed: calculated positions (Å) and forces (eV/Å, ±0.009); atoms in the order of the SMILES, hydrogens last

molecule	bond	relaxed length (Å)	length (Å)	force on H, away from its neighbour (eV/Å)	energy above the relaxed shape (eV)
CC(C)C[C@@](N)(Br)C#N	C4–H18	1.091	1.200	-2.611	0.157

# CC(C)C[C@@](N)(Br)C#N

atom	x (Å)	y (Å)	z (Å)	Fx (eV/Å)	Fy (eV/Å)	Fz (eV/Å)
C1	1.585	0.288	0.670	-0.001	-0.012	0.015
C2	0.648	0.503	-0.510	0.027	-0.127	-0.018
C3	1.415	0.403	-1.825	-0.029	-0.002	-0.007
C4	-0.513	-0.495	-0.562	0.865	-2.127	-0.322
C5	-1.443	-0.500	0.650	0.015	-0.127	0.016
N6	-1.875	0.795	1.002	0.029	0.007	0.012
Br7	-2.988	-1.729	0.138	-0.004	0.008	0.006
C8	-0.880	-1.178	1.822	-0.035	0.048	-0.079
N9	-0.436	-1.709	2.747	0.030	-0.035	0.071
H10	1.097	0.481	1.623	0.010	-0.001	-0.010
H11	2.440	0.960	0.591	0.000	0.002	0.002
H12	1.962	-0.736	0.685	-0.006	0.011	0.000
H13	0.225	1.506	-0.433	-0.028	0.008	0.002
H14	2.209	1.146	-1.862	0.021	0.017	0.001
H15	0.762	0.560	-2.684	0.002	-0.001	0.005
H16	1.873	-0.582	-1.926	0.000	-0.004	0.004
H17	-1.136	-0.271	-1.430	0.039	-0.090	-0.001
H18	-0.097	-1.610	-0.714	-0.919	2.421	0.333
H19	-2.290	1.273	0.216	-0.018	0.007	-0.025
H20	-2.518	0.794	1.781	0.001	-0.004	-0.004